A molecule relaxed and distorted, computed positions (Å). Atoms in the order of the SMILES, hydrogens last

## C=C[C@H](C#N)N/C=C/[SiH3]

Relaxed:
atom x y z
C1 -0.928 -2.442 2.501
C2 -0.444 -1.225 2.266
C3 -0.481 -0.522 0.935
C4 -1.202 -1.317 -0.084
N5 -1.743 -1.961 -0.877
N6 0.865 -0.191 0.527
C7 1.084 0.630 -0.568
C8 0.171 1.362 -1.230
Si9 0.674 2.467 -2.614
H10 -0.859 -2.876 3.487
H11 -1.406 -3.023 1.725
H12 0.034 -0.652 3.049
H13 -1.026 0.419 1.051
H14 1.522 -0.945 0.637
H15 2.129 0.671 -0.849
H16 -0.875 1.284 -0.954
H17 2.133 2.322 -2.806
H18 0.370 3.885 -2.324
H19 -0.019 2.115 -3.869

169 meV higher:
atom x y z
C1 -0.942 -2.462 2.480
C2 -0.454 -1.243 2.261
C3 -0.493 -0.503 0.941
C4 -1.204 -1.316 -0.082
N5 -1.725 -1.957 -0.873
N6 0.871 -0.198 0.550
C7 1.085 0.617 -0.554
C8 0.182 1.369 -1.230
Si9 0.690 2.482 -2.581
H10 -0.887 -2.872 3.490
H11 -1.390 -3.014 1.724
H12 0.023 -0.654 3.068
H13 -1.023 0.451 1.047
H14 1.527 -0.941 0.624
H15 2.152 0.707 -0.830
H16 -0.893 1.274 -0.962
H17 2.123 2.355 -2.796
H18 0.378 3.870 -2.364
H19 -0.023 2.133 -3.890